Bonds broken and formed (calculated, gas phase, 298.15 K, bond dissociation enthalpies in kJ/mol, ±1.8 kJ/mol)

CC(=O)CCP + hydrogen chloride, Cl -> O=C(CCl)CCP + hydrogen, [H][H]: ΔH 80.7 kJ/mol
  broken: C-H in CC(=O)CCP 403.4, Cl-H in hydrogen chloride, Cl 431.1
  formed: C-Cl in O=C(CCl)CCP 318.4, H-H in hydrogen, [H][H] 435.4